Calculated forces (±0.009 eV/Å), one bond to hydrogen stretched or pressed. Atoms in the order of the SMILES, hydrogens last

molecule,bond,relaxed length (Å),length (Å),"force on H, away from its neighbour (eV/Å)",energy above the relaxed shape (eV)
CN(COc1ccccc1)C(=O)CC(N)=O,C3–H20,1.09,1.41,-4.65,1.02